Torsional energies, computed (isolated molecules, the rest relaxed at each angle, atoms numbered as in the SMILES, hydrogens last, from a machine-learned potential, ±0.4 kJ/mol):

**SCc1ccc(Cl)cc1**

{"s1_c2_c3_c4_angle_degrees": 0, "torsional_energy_kj_per_mol": 5.0}
{"s1_c2_c3_c4_angle_degrees": 30, "torsional_energy_kj_per_mol": 2.6}
{"s1_c2_c3_c4_angle_degrees": 60, "torsional_energy_kj_per_mol": 0.2}
{"s1_c2_c3_c4_angle_degrees": 90, "torsional_energy_kj_per_mol": 0.7}
{"s1_c2_c3_c4_angle_degrees": 120, "torsional_energy_kj_per_mol": 0.2}
{"s1_c2_c3_c4_angle_degrees": 150, "torsional_energy_kj_per_mol": 2.4}
{"s1_c2_c3_c4_angle_degrees": 180, "torsional_energy_kj_per_mol": 5.0}
{"s1_c2_c3_c4_angle_degrees": 210, "torsional_energy_kj_per_mol": 2.4}
{"s1_c2_c3_c4_angle_degrees": 240, "torsional_energy_kj_per_mol": 0.2}
{"s1_c2_c3_c4_angle_degrees": 270, "torsional_energy_kj_per_mol": 0.7}
{"s1_c2_c3_c4_angle_degrees": 300, "torsional_energy_kj_per_mol": 0.2}
{"s1_c2_c3_c4_angle_degrees": 330, "torsional_energy_kj_per_mol": 2.6}

**CC(=S)c1ccc(Cl)cc1**

{"c1_c2_c4_c5_angle_degrees": 0, "torsional_energy_kj_per_mol": 0.0}
{"c1_c2_c4_c5_angle_degrees": 30, "torsional_energy_kj_per_mol": 2.7}
{"c1_c2_c4_c5_angle_degrees": 60, "torsional_energy_kj_per_mol": 11.5}
{"c1_c2_c4_c5_angle_degrees": 90, "torsional_energy_kj_per_mol": 19.7}
{"c1_c2_c4_c5_angle_degrees": 120, "torsional_energy_kj_per_mol": 11.5}
{"c1_c2_c4_c5_angle_degrees": 150, "torsional_energy_kj_per_mol": 2.7}
{"c1_c2_c4_c5_angle_degrees": 180, "torsional_energy_kj_per_mol": 0.0}
{"c1_c2_c4_c5_angle_degrees": 210, "torsional_energy_kj_per_mol": 2.7}
{"c1_c2_c4_c5_angle_degrees": 240, "torsional_energy_kj_per_mol": 11.5}
{"c1_c2_c4_c5_angle_degrees": 270, "torsional_energy_kj_per_mol": 19.7}
{"c1_c2_c4_c5_angle_degrees": 300, "torsional_energy_kj_per_mol": 11.5}
{"c1_c2_c4_c5_angle_degrees": 330, "torsional_energy_kj_per_mol": 2.7}